Tautomeric equilibria, computed (gas phase, 298.15 K, ±0.3 kcal/mol)

{"tautomer_a": "O=C(N=CO)NF", "tautomer_b": "O=CNC(=O)NF", "delta_h_a_to_b_kcal_per_mol": -8.7, "delta_g_a_to_b_kcal_per_mol": -9.4}
{"tautomer_a": "O=CN=C(O)NF", "tautomer_b": "O=CNC(=O)NF", "delta_h_a_to_b_kcal_per_mol": -12.6, "delta_g_a_to_b_kcal_per_mol": -13.4}
{"tautomer_a": "O=CNC(O)=NF", "tautomer_b": "O=CNC(=O)NF", "delta_h_a_to_b_kcal_per_mol": -5.4, "delta_g_a_to_b_kcal_per_mol": -6.2}
{"tautomer_a": "OC=NC(O)=NF", "tautomer_b": "O=CNC(=O)NF", "delta_h_a_to_b_kcal_per_mol": -11.7, "delta_g_a_to_b_kcal_per_mol": -12.5}